## Geometry (computed, isolated molecules, Å, at the energy minimum)

22
C9H10O3
H -3.57 -1.66 2.77
O -2.72 -1.34 3.07
H -1.58 1.88 1.49
C 2.07 -0.86 -2.85
C -2.41 -0.33 2.25
H 1.94 -1.94 -2.92
C -0.66 0.60 -0.66
C -0.02 0.71 0.58
C 1.31 0.31 0.68
H 1.70 -0.42 -3.78
C 1.35 -0.30 -1.66
H 1.81 0.39 1.63
C 1.98 -0.19 -0.42
H -0.07 1.79 2.43
H 3.14 -0.66 -2.79
O -1.24 0.17 2.62
H -0.49 0.03 -2.71
H 3.02 -0.49 -0.33
C -0.75 1.24 1.78
C 0.02 0.11 -1.76
H -1.70 0.90 -0.74
O -3.11 0.05 1.34

Structure: Cc1ccc(COC(=O)O)cc1

11
C2H5NO3
C -0.22 -0.57 -1.30
H -0.73 0.69 2.30
H 1.38 0.72 0.27
H -0.19 1.55 0.16
C 0.34 0.70 0.58
N 0.23 0.70 1.99
H 0.72 -0.09 2.40
O -0.27 -0.51 0.02
O -0.79 -1.72 -1.70
H -0.73 -1.71 -2.66
O 0.26 0.25 -2.04

Structure: NCOC(=O)O

12
C3H5ClO3
H 2.31 -2.21 0.96
C -0.07 0.93 -0.40
C 1.20 -0.81 0.49
H -1.67 -0.21 -1.29
H 0.05 1.59 -1.25
H 0.14 1.45 0.52
C -1.47 0.35 -0.38
O 2.11 -1.73 0.15
H -1.61 -0.28 0.49
O 0.89 -0.12 -0.61
O 0.75 -0.64 1.59
Cl -2.63 1.68 -0.28

Structure: O=C(O)OCCCl

10
C2H4O3S
H 1.47 -2.24 -1.15
C 0.45 -0.82 -0.55
C -0.66 1.12 0.05
H -1.57 0.54 0.05
H -0.82 2.09 -0.42
O -0.18 -1.47 0.24
O 1.41 -1.30 -1.34
S -0.11 1.43 1.73
O 0.32 0.48 -0.78
H -0.33 0.18 2.16

Structure: O=C(O)OCS

11
C2H3NO5
O -0.01 -0.73 1.59
N 1.27 0.85 -0.76
H -0.12 1.45 0.67
C -0.65 -0.99 0.62
O -1.30 -2.12 0.36
H -0.59 1.74 -1.04
H -1.13 -2.70 1.11
C -0.17 1.04 -0.33
O 1.66 -0.27 -1.00
O 1.92 1.88 -0.80
O -0.87 -0.15 -0.42

Structure: O=C(O)OC[N+](=O)[O-]

12
C2H6O3Si
H 0.69 -1.11 -0.76
O -0.60 -0.02 0.44
H -3.45 -0.86 0.63
H 3.07 0.72 -0.70
C 0.48 -0.07 -0.51
H 1.64 2.18 0.59
O -1.92 -1.08 -1.06
Si 1.96 0.77 0.28
O -2.65 -0.46 0.98
H 0.17 0.43 -1.43
H 2.35 0.06 1.51
C -1.74 -0.57 0.01

Structure: O=C(O)OC[SiH3]